Isomers (computed, isolated molecules, 298.15 K)

C7H8ClNO2S2 (±0.6 kcal/mol):

| isomer | enthalpy above the lowest of these (kcal/mol) |
| --- | --- |
| O=S(=O)(NCCl)c1cccc(S)c1 | 0.0 |
| O=S(=O)(NCS)c1cccc(Cl)c1 | 2.7 |

C5H4BrF3O2 (±0.2 kcal/mol):

| isomer | enthalpy above the lowest of these (kcal/mol) |
| --- | --- |
| O=C(/C=C/[C@@H](O)Br)C(F)(F)F | 0.0 |
| O=C(/C=C\[C@@H](O)Br)C(F)(F)F | 0.7 |

C5H6BF3O3 (±0.2 kcal/mol):

| isomer | enthalpy above the lowest of these (kcal/mol) |
| --- | --- |
| C=C(/C=C/B(O)O)OC(F)(F)F | 0.0 |
| C=C(/C=C\B(O)O)OC(F)(F)F | 3.2 |

C5H12O2S (±0.4 kcal/mol):

| isomer | enthalpy above the lowest of these (kcal/mol) |
| --- | --- |
| CC(C)(C)S(C)(=O)=O | 0.0 |
| CC[C@@H](O)[C@H](O)SC | 3.3 |
| CC(C)CS(C)(=O)=O | 3.7 |
| CCCCS(C)(=O)=O | 4.6 |
| CO[C@@](C)(O)CSC | 5.3 |
| C[C@@H](CO)C[S@@](C)=O | 16.9 |
| COC(C)(CS)OC | 17.0 |
| CC[C@@H](CO)[S@@](C)=O | 18.7 |
| CCC(S)(OC)OC | 18.8 |
| CO[C@@H](CO)CSC | 19.4 |
| CCOCOCSC | 21.9 |
| COC(CSC)OC | 23.2 |